# Bond dissociation enthalpy by substituent, computed (gas phase, 298.15 K, ±2 kJ/mol)

substituent      molecule                 product                          bond dissociation enthalpy (kJ/mol)
cyclopropyl      Nc1cccc(C2CC2)n1         Nc1cc[c]c(C2CC2)n1 + [H]         471
dimethylamino    CN(C)c1cccc(N)n1         CN(C)c1[c]ccc(N)n1 + [H]         472
phenyl           Nc1cccc(-c2ccccc2)n1     Nc1cc[c]c(-c2ccccc2)n1 + [H]     473
tert-butyl       CC(C)(C)c1cccc(N)n1      CC(C)(C)c1[c]ccc(N)n1 + [H]      473
ethyl            CCc1cccc(N)n1            CCc1[c]ccc(N)n1 + [H]            478
isopropyl        CC(C)c1cccc(N)n1         CC(C)c1[c]ccc(N)n1 + [H]         478
aminomethyl      NCc1cccc(N)n1            NCc1[c]ccc(N)n1 + [H]            478
benzyl           Nc1cccc(Cc2ccccc2)n1     Nc1cc[c]c(Cc2ccccc2)n1 + [H]     478
vinyl            C=Cc1cccc(N)n1           C=Cc1[c]ccc(N)n1 + [H]           478
amino            Nc1cccc(N)n1             Nc1[c]ccc(N)n1 + [H]             479
H                Nc1ccccn1                Nc1cc[c]cn1 + [H]                479
hydroxymethyl    Nc1cccc(CO)n1            Nc1cc[c]c(CO)n1 + [H]            480
methylthio       CSc1cccc(N)n1            CSc1[c]ccc(N)n1 + [H]            481
mercapto         Nc1cccc(S)n1             Nc1cc[c]c(S)n1 + [H]             481
ethynyl          C#Cc1cccc(N)n1           C#Cc1[c]ccc(N)n1 + [H]           482
acetoxy          CC(=O)Oc1cccc(N)n1       CC(=O)Oc1[c]ccc(N)n1 + [H]       483
acetamido        CC(=O)Nc1cccc(N)n1       CC(=O)Nc1[c]ccc(N)n1 + [H]       483
bromo            Nc1cccc(Br)n1            Nc1cc[c]c(Br)n1 + [H]            484
trifluoromethyl  Nc1cccc(C(F)(F)F)n1      Nc1cc[c]c(C(F)(F)F)n1 + [H]      484
methoxycarbonyl  COC(=O)c1cccc(N)n1       COC(=O)c1[c]ccc(N)n1 + [H]       485
chloro           Nc1cccc(Cl)n1            Nc1cc[c]c(Cl)n1 + [H]            485
cyano            N#Cc1cccc(N)n1           N#Cc1[c]ccc(N)n1 + [H]           485
methoxy          COc1cccc(N)n1            COc1[c]ccc(N)n1 + [H]            485
acetyl           CC(=O)c1cccc(N)n1        CC(=O)c1[c]ccc(N)n1 + [H]        486
hydroxy          Nc1cccc(O)n1             Nc1cc[c]c(O)n1 + [H]             486
formyl           Nc1cccc(C=O)n1           Nc1cc[c]c(C=O)n1 + [H]           487
fluoro           Nc1cccc(F)n1             Nc1cc[c]c(F)n1 + [H]             487
nitro            Nc1cccc([N+](=O)[O-])n1  Nc1cc[c]c([N+](=O)[O-])n1 + [H]  488
carbamoyl        NC(=O)c1cccc(N)n1        NC(=O)c1[c]ccc(N)n1 + [H]        488
carboxy          Nc1cccc(C(=O)O)n1        Nc1cc[c]c(C(=O)O)n1 + [H]        489
methylsulfonyl   CS(=O)(=O)c1cccc(N)n1    CS(=O)(=O)c1[c]ccc(N)n1 + [H]    490

substituent      molecule               product                          bond dissociation enthalpy (kJ/mol)
vinyl            C=CCC(C)P(C)(C)=O      [CH2]C(CC=C)P(C)(C)=O + [H]      418
hydroxy          CC(CO)P(C)(C)=O        [CH2]C(CO)P(C)(C)=O + [H]        419
aminomethyl      CC(CCN)P(C)(C)=O       [CH2]C(CCN)P(C)(C)=O + [H]       419
methylthio       CSCC(C)P(C)(C)=O       [CH2]C(CSC)P(C)(C)=O + [H]       420
methoxycarbonyl  COC(=O)CC(C)P(C)(C)=O  [CH2]C(CC(=O)OC)P(C)(C)=O + [H]  421
H                CC(C)P(C)(C)=O         [CH2]C(C)P(C)(C)=O + [H]         421
acetoxy          CC(=O)OCC(C)P(C)(C)=O  [CH2]C(COC(C)=O)P(C)(C)=O + [H]  422

substituent      molecule                    product                             bond dissociation enthalpy (kJ/mol)
aminomethyl      NCCCc1cccc(CN)c1            NCCCc1cc[c]c(CN)c1 + [H]            471
benzyl           NCc1cccc(CCCc2ccccc2)c1     NCc1[c]ccc(CCCc2ccccc2)c1 + [H]     471
dimethylamino    CN(C)CCc1cccc(CN)c1         CN(C)CCc1cc[c]c(CN)c1 + [H]         471
methylsulfonyl   CS(=O)(=O)CCc1cccc(CN)c1    CS(=O)(=O)CCc1cc[c]c(CN)c1 + [H]    471
cyclopropyl      NCc1cccc(CCC2CC2)c1         NCc1[c]ccc(CCC2CC2)c1 + [H]         471
acetyl           CC(=O)CCc1cccc(CN)c1        CC(=O)CCc1cc[c]c(CN)c1 + [H]        471
formyl           NCc1cccc(CCC=O)c1           NCc1[c]ccc(CCC=O)c1 + [H]           471
hydroxy          NCc1cccc(CCO)c1             NCc1[c]ccc(CCO)c1 + [H]             471
hydroxymethyl    NCc1cccc(CCCO)c1            NCc1[c]ccc(CCCO)c1 + [H]            471
tert-butyl       CC(C)(C)CCc1cccc(CN)c1      CC(C)(C)CCc1cc[c]c(CN)c1 + [H]      471
isopropyl        CC(C)CCc1cccc(CN)c1         CC(C)CCc1cc[c]c(CN)c1 + [H]         471
amino            NCCc1cccc(CN)c1             NCCc1cc[c]c(CN)c1 + [H]             471
methoxy          COCCc1cccc(CN)c1            COCCc1cc[c]c(CN)c1 + [H]            471
vinyl            C=CCCc1cccc(CN)c1           C=CCCc1cc[c]c(CN)c1 + [H]           471
ethynyl          C#CCCc1cccc(CN)c1           C#CCCc1cc[c]c(CN)c1 + [H]           472
phenyl           NCc1cccc(CCc2ccccc2)c1      NCc1[c]ccc(CCc2ccccc2)c1 + [H]      472
H                CCc1cccc(CN)c1              CCc1cc[c]c(CN)c1 + [H]              472
methyl           CCCc1cccc(CN)c1             CCCc1cc[c]c(CN)c1 + [H]             472
carboxy          NCc1cccc(CCC(=O)O)c1        NCc1[c]ccc(CCC(=O)O)c1 + [H]        472
ethyl            CCCCc1cccc(CN)c1            CCCCc1cc[c]c(CN)c1 + [H]            472
chloro           NCc1cccc(CCCl)c1            NCc1[c]ccc(CCCl)c1 + [H]            472
methylthio       CSCCc1cccc(CN)c1            CSCCc1cc[c]c(CN)c1 + [H]            472
carbamoyl        NCc1cccc(CCC(N)=O)c1        NCc1[c]ccc(CCC(N)=O)c1 + [H]        472
methoxycarbonyl  COC(=O)CCc1cccc(CN)c1       COC(=O)CCc1cc[c]c(CN)c1 + [H]       472
mercapto         NCc1cccc(CCS)c1             NCc1[c]ccc(CCS)c1 + [H]             472
bromo            NCc1cccc(CCBr)c1            NCc1[c]ccc(CCBr)c1 + [H]            472
fluoro           NCc1cccc(CCF)c1             NCc1[c]ccc(CCF)c1 + [H]             472
acetoxy          CC(=O)OCCc1cccc(CN)c1       CC(=O)OCCc1cc[c]c(CN)c1 + [H]       472
cyano            N#CCCc1cccc(CN)c1           N#CCCc1cc[c]c(CN)c1 + [H]           472
nitro            NCc1cccc(CC[N+](=O)[O-])c1  NCc1[c]ccc(CC[N+](=O)[O-])c1 + [H]  472
acetamido        CC(=O)NCCc1cccc(CN)c1       CC(=O)NCCc1cc[c]c(CN)c1 + [H]       472
trifluoromethyl  NCc1cccc(CCC(F)(F)F)c1      NCc1[c]ccc(CCC(F)(F)F)c1 + [H]      472